## Torsional profiles, computed (isolated molecules, the rest relaxed at each angle, atoms numbered as in the SMILES, hydrogens last, ±0.4 kJ/mol)

### N=C[N+](=O)[O-]

{"n1_c2_n3_o4_angle_degrees": -120, "relative_energy_kj_per_mol": 18.8}
{"n1_c2_n3_o4_angle_degrees": -60, "relative_energy_kj_per_mol": 19.4}
{"n1_c2_n3_o4_angle_degrees": 0, "relative_energy_kj_per_mol": 0.0}
{"n1_c2_n3_o4_angle_degrees": 60, "relative_energy_kj_per_mol": 19.4}
{"n1_c2_n3_o4_angle_degrees": 120, "relative_energy_kj_per_mol": 18.8}
{"n1_c2_n3_o4_angle_degrees": 180, "relative_energy_kj_per_mol": 0.0}

### c1ccc(Cc2cnco2)cc1

{"c4_c5_c6_c7_angle_degrees": -120, "relative_energy_kj_per_mol": 2.3}
{"c4_c5_c6_c7_angle_degrees": -60, "relative_energy_kj_per_mol": 7.2}
{"c4_c5_c6_c7_angle_degrees": 0, "relative_energy_kj_per_mol": 0.0}
{"c4_c5_c6_c7_angle_degrees": 60, "relative_energy_kj_per_mol": 7.2}
{"c4_c5_c6_c7_angle_degrees": 120, "relative_energy_kj_per_mol": 2.3}
{"c4_c5_c6_c7_angle_degrees": 180, "relative_energy_kj_per_mol": 12.5}

### O=C=CCc1ccco1

{"c3_c4_c5_c6_angle_degrees": -120, "relative_energy_kj_per_mol": 1.3}
{"c3_c4_c5_c6_angle_degrees": -60, "relative_energy_kj_per_mol": 5.5}
{"c3_c4_c5_c6_angle_degrees": 0, "relative_energy_kj_per_mol": 0.4}
{"c3_c4_c5_c6_angle_degrees": 60, "relative_energy_kj_per_mol": 5.5}
{"c3_c4_c5_c6_angle_degrees": 120, "relative_energy_kj_per_mol": 1.3}
{"c3_c4_c5_c6_angle_degrees": 180, "relative_energy_kj_per_mol": 10.3}